Geometry of Sc1cccnn1, C4H4N2S, computed (isolated molecules, Å, at the energy minimum)

Rotational constants (GHz): 5.888, 1.686, 1.311

11
Sc1cccnn1 C4H4N2S
H -0.722 1.414 2.813
C 0.080 -0.796 -1.170
C 1.129 0.123 -1.248
H -0.075 -1.525 -1.952
H 1.809 0.135 -2.086
C -0.735 -0.734 -0.069
H -1.569 -1.405 0.073
N 0.582 1.103 0.759
N 1.369 1.037 -0.317
C -0.434 0.252 0.881
S -1.434 0.395 2.317